Computed positions (bohr) and forces (hartree/bohr, ±0.00018), distorted molecules. Atoms in the order of the SMILES, hydrogens last

## CN(CC=O)C(=O)COc1ccccc1

Energy above the relaxed shape: 0.0145 hartree

atom,x (bohr),y (bohr),z (bohr),Fx (hartree/bohr),Fy (hartree/bohr),Fz (hartree/bohr)
C1,1.905,4.207,-0.039,-0.0203,0.0061,-0.0082
N2,0.810,2.607,1.885,-0.0055,-0.0059,0.0178
C3,1.908,2.757,4.396,-0.0183,-0.0205,0.0029
C4,0.962,4.993,5.904,0.0204,0.0079,0.0126
O5,-0.342,6.667,5.099,-0.0060,-0.0026,-0.0041
C6,-1.608,1.688,1.830,0.0208,0.0142,-0.0723
O7,-2.732,0.843,3.573,-0.0185,-0.0143,0.0464
C8,-2.889,1.626,-0.866,-0.0236,-0.0173,0.0416
O9,-1.480,0.629,-2.821,0.0091,0.0009,-0.0140
C10,-0.873,-1.885,-2.792,-0.0195,-0.0022,0.0292
C11,-1.650,-3.526,-0.796,0.0245,-0.0117,-0.0357
C12,-0.953,-6.105,-1.089,-0.0111,0.0241,0.0094
C13,0.391,-6.949,-3.212,-0.0157,-0.0215,0.0383
C14,1.073,-5.280,-5.015,0.0115,0.0148,-0.0344
C15,0.453,-2.744,-4.858,0.0057,0.0107,-0.0132
H16,1.143,3.783,-1.914,-0.0008,0.0012,0.0079
H17,3.863,3.858,-0.140,0.0249,-0.0051,0.0004
H18,1.621,6.192,0.416,-0.0016,0.0020,-0.0007
H19,3.954,2.799,4.261,0.0038,0.0026,0.0012
H20,1.366,0.998,5.468,0.0061,0.0170,-0.0096
H21,1.780,5.139,7.864,-0.0071,-0.0047,-0.0086
H22,-4.715,0.573,-0.491,0.0203,0.0080,-0.0078
H23,-3.406,3.521,-1.331,-0.0005,0.0131,-0.0085
H24,-2.659,-2.819,0.819,-0.0015,-0.0031,0.0023
H25,-1.571,-7.335,0.430,0.0045,-0.0049,-0.0052
H26,0.852,-8.935,-3.361,0.0004,0.0012,-0.0011
H27,2.037,-5.940,-6.698,0.0012,0.0007,0.0023
H28,0.953,-1.387,-6.363,-0.0033,-0.0106,0.0112

## C=C(C)C1=C[C@@H](C(F)(F)F)C1

Energy above the relaxed shape: 0.0122 hartree

atom,x (bohr),y (bohr),z (bohr),Fx (hartree/bohr),Fy (hartree/bohr),Fz (hartree/bohr)
C1,4.207,1.912,1.886,0.0162,0.0311,0.0560
C2,3.075,1.033,-0.116,-0.0113,-0.0236,-0.0462
C3,4.430,0.360,-2.581,0.0385,0.0028,0.0421
C4,0.393,0.533,-0.099,-0.0010,-0.0097,-0.0101
C5,-1.246,-0.447,-1.801,0.0175,0.0092,-0.0030
C6,-3.452,-0.107,-0.146,-0.0225,-0.0200,0.0277
C7,-4.785,-2.515,0.652,0.0078,0.0017,-0.0343
F8,-5.992,-3.495,-1.370,-0.0027,-0.0020,-0.0042
F9,-3.204,-4.261,1.447,0.0172,-0.0137,0.0056
F10,-6.472,-2.246,2.418,-0.0210,0.0133,0.0225
C11,-1.601,0.841,1.881,0.0025,0.0322,0.0066
H12,3.158,2.444,3.659,0.0090,-0.0095,-0.0222
H13,6.215,2.372,1.949,-0.0050,-0.0047,-0.0031
H14,6.491,0.872,-2.403,-0.0204,-0.0063,-0.0011
H15,3.736,1.392,-4.107,-0.0164,0.0167,-0.0262
H16,4.339,-1.632,-2.999,-0.0037,-0.0065,-0.0001
H17,-1.099,-1.126,-3.686,0.0021,-0.0039,-0.0116
H18,-4.906,1.200,-0.709,-0.0040,0.0073,-0.0039
H19,-1.922,2.803,2.478,-0.0006,-0.0036,-0.0017
H20,-1.350,-0.265,3.558,-0.0020,-0.0108,0.0072

## COC[C@@H]1CC[C@H]1C1CCC1

Energy above the relaxed shape: 0.0218 hartree

atom,x (bohr),y (bohr),z (bohr),Fx (hartree/bohr),Fy (hartree/bohr),Fz (hartree/bohr)
C1,-5.722,-1.638,3.791,0.0002,-0.0001,-0.0001
O2,-4.043,-0.090,2.430,-0.0001,0.0002,-0.0004
C3,-1.634,-0.015,3.573,0.0004,-0.0004,0.0002
C4,0.081,1.686,2.066,-0.0026,0.0017,0.0007
C5,-0.764,4.417,1.476,0.0005,-0.0001,0.0001
C6,0.520,4.144,-1.132,-0.0022,0.0015,0.0009
C7,0.371,1.243,-0.810,0.0281,0.0003,0.0045
C8,2.718,-0.299,-1.650,-0.1648,-0.0599,-0.0728
C9,2.809,-0.795,-4.623,0.0184,0.0057,0.0136
C10,3.606,-3.545,-4.054,-0.0032,0.0021,0.0007
C11,2.304,-3.284,-1.456,0.0194,0.0115,0.0063
H12,-5.988,-0.937,5.719,0.0000,0.0000,0.0001
H13,-7.522,-1.611,2.807,-0.0001,0.0000,0.0000
H14,-5.030,-3.585,3.890,0.0001,0.0000,0.0000
H15,-1.808,0.684,5.519,-0.0001,0.0000,0.0004
H16,-0.846,-1.934,3.663,0.0000,0.0002,-0.0001
H17,1.948,1.694,2.952,-0.0002,0.0000,0.0002
H18,-2.810,4.503,1.292,-0.0003,0.0001,0.0001
H19,-0.116,5.915,2.725,-0.0001,0.0006,0.0004
H20,-0.413,4.981,-2.762,0.0002,0.0002,0.0002
H21,2.480,4.782,-1.072,-0.0002,0.0002,-0.0001
H22,-1.427,0.555,-1.560,0.0060,-0.0047,-0.0026
H23,4.292,0.281,-0.946,0.1012,0.0375,0.0453
H24,4.125,0.412,-5.642,0.0006,-0.0020,-0.0046
H25,0.971,-0.730,-5.554,-0.0010,0.0028,0.0069
H26,2.948,-5.023,-5.322,-0.0002,-0.0002,-0.0001
H27,5.648,-3.697,-3.848,0.0002,0.0000,0.0000
H28,3.194,-4.167,0.175,0.0001,-0.0047,-0.0008
H29,0.330,-3.873,-1.549,-0.0001,0.0074,0.0010